Computed conformers (isolated molecules, atoms numbered as in the SMILES, hydrogens last, machine-learned potential, ±0.4 kJ/mol)

**O/N=C\c1c(NO)c(B(O)O)cc2ncncc12**

conformer: shape | energy above the lowest (kJ/mol)
1: H19-O1-N2-C3 172°; N2-C3-C4-C5 60°; C4-C5-N6-O7 31°; C5-N6-O7-H22 -103°; C5-C8-B9-O10 -151°; hydrogen bond N6-H···O11 1.97 Å; hydrogen bond O7-H···O1 2.26 Å | 0.00
2: H19-O1-N2-C3 178°; N2-C3-C4-C5 -125°; C4-C5-N6-O7 64°; C5-N6-O7-H22 -117°; C5-C8-B9-O10 176°; hydrogen bond N6-H···O11 1.95 Å | 11.46
3: H19-O1-N2-C3 -14°; N2-C3-C4-C5 110°; C4-C5-N6-O7 -63°; C5-N6-O7-H22 116°; C5-C8-B9-O10 -164°; hydrogen bond N6-H···O11 1.97 Å | 16.33
4: H19-O1-N2-C3 -23°; N2-C3-C4-C5 48°; C4-C5-N6-O7 57°; C5-N6-O7-H22 -114°; C5-C8-B9-O10 179°; hydrogen bond N6-H···O11 1.91 Å | 16.94
5: H19-O1-N2-C3 -13°; N2-C3-C4-C5 111°; C4-C5-N6-O7 -60°; C5-N6-O7-H22 115°; C5-C8-B9-O10 179°; hydrogen bond N6-H···O11 1.95 Å | 24.59

**OCc1ccc(CN2CCC[C@@H]3CC[C@@H]32)cn1**

1: H18-O1-C2-C3 -3°; O1-C2-C3-C4 -177°; C5-C6-C7-N8 46°; C6-C7-N8-C9 70°; C7 on N8 equatorial; C13 on C12 axial; C14 on C15 axial; hydrogen bond O1-H···N17 1.98 Å | 0.00
2: H18-O1-C2-C3 1°; O1-C2-C3-C4 178°; C5-C6-C7-N8 -53°; C6-C7-N8-C9 -66°; C7 on N8 equatorial; C13 on C12 axial; C14 on C15 axial; hydrogen bond O1-H···N17 1.97 Å | 2.10
3: H18-O1-C2-C3 2°; O1-C2-C3-C4 179°; C5-C6-C7-N8 -68°; C6-C7-N8-C9 168°; hydrogen bond O1-H···N17 1.97 Å | 5.52
4: H18-O1-C2-C3 0°; O1-C2-C3-C4 -180°; C5-C6-C7-N8 86°; C6-C7-N8-C9 -63°; C7 on N8 equatorial; C13 on C12 axial; C14 on C15 axial; hydrogen bond O1-H···N17 1.98 Å | 6.45

**N#Cc1ccc(/C=N\CC2CC2)cc1**

1: C5-C6-C7-N8 44°; C7-N8-C9-C10 140°; N8-C9-C10-C11 -86° | 0.00
2: C5-C6-C7-N8 139°; C7-N8-C9-C10 110°; N8-C9-C10-C11 38° | 0.08
3: C5-C6-C7-N8 143°; C7-N8-C9-C10 -149°; N8-C9-C10-C11 34° | 0.48
4: C5-C6-C7-N8 136°; C7-N8-C9-C10 110°; N8-C9-C10-C11 150° | 1.82

**CC(=O)NCC(=O)[C@@H]1CCC[C@H](C(=O)Nc2cccnn2)O1**

1: C1-C2-N4-C5 -169°; C2-N4-C5-C6 67°; N4-C5-C6-O7 22°; C5-C6-C8-C9 97°; C11-C12-C13-O14 59°; C6 on C8 equatorial; C13 on C12 equatorial | 0.00
2: C1-C2-N4-C5 -171°; C2-N4-C5-C6 137°; N4-C5-C6-O7 7°; C5-C6-C8-C9 99°; C11-C12-C13-O14 55°; C6 on C8 equatorial; C13 on C12 equatorial | 3.26
3: C1-C2-N4-C5 179°; C2-N4-C5-C6 118°; N4-C5-C6-O7 75°; C5-C6-C8-C9 170°; C11-C12-C13-O14 52°; C6 on C8 equatorial; C13 on C12 equatorial; hydrogen bond N15-H···O3 2.09 Å | 5.39
4: C1-C2-N4-C5 -170°; C2-N4-C5-C6 68°; N4-C5-C6-O7 21°; C5-C6-C8-C9 90°; C11-C12-C13-O14 56° | 20.55
5: C1-C2-N4-C5 -168°; C2-N4-C5-C6 67°; N4-C5-C6-O7 19°; C5-C6-C8-C9 108°; C11-C12-C13-O14 61° | 21.78